Tautomeric equilibria, calculated (isolated molecules, 298.15 K, ±0.3 kcal/mol)

| tautomer A | tautomer B | ΔH (A to B) (kcal/mol) | ΔG (A to B) (kcal/mol) |
| --- | --- | --- | --- |
| CC1=NC(C(=N)O)C=C1 | Cc1ccc(C(N)=O)[nH]1 | -29.0 | -29.6 |
| CC1=NC(C(N)=O)C=C1 | Cc1ccc(C(N)=O)[nH]1 | -15.6 | -15.9 |
| C=C1C=CC(C(=N)O)N1 | Cc1ccc(C(N)=O)[nH]1 | -36.7 | -37.8 |
| CC1=CCC(N)=N1 | Cc1ccc(N)[nH]1 | -2.8 | -3.8 |
| CC1=CCC(=N)N1 | Cc1ccc(N)[nH]1 | -4.7 | -5.2 |
| CC1=CCC(O)=N1 | Cc1ccc(O)[nH]1 | -1.1 | -1.8 |
| CC1=CCC(=O)N1 | Cc1ccc(O)[nH]1 | 10.3 | 10.0 |
| CC1=CCC(=S)N1 | Cc1ccc(S)[nH]1 | -2.8 | -3.4 |
| CC1=CCC(S)=N1 | Cc1ccc(S)[nH]1 | -10.4 | -10.7 |
| FC1=NC(=S)CC1 | Fc1ccc(S)[nH]1 | -1.9 | -1.8 |
| FC1=CCC(=S)N1 | Fc1ccc(S)[nH]1 | -2.9 | -3.1 |
| FC1=NC(S)=CC1 | Fc1ccc(S)[nH]1 | -6.7 | -6.1 |
| FC1=CCC(S)=N1 | Fc1ccc(S)[nH]1 | -6.9 | -7.1 |
| N#CC1=NC(=C(O)O)C=C1 | N#Cc1ccc(C(=O)O)[nH]1 | -24.1 | -24.4 |
| N#CC1=NC(C(=O)O)C=C1 | N#Cc1ccc(C(=O)O)[nH]1 | -24.9 | -24.7 |
| NC(O)=C1C=CC(c2ccccc2)=N1 | NC(=O)c1ccc(-c2ccccc2)[nH]1 | -19.0 | -19.5 |
| N=C(O)c1ccc(-c2ccccc2)[nH]1 | NC(=O)c1ccc(-c2ccccc2)[nH]1 | -13.0 | -13.5 |
| NC(=O)C1C=CC(c2ccccc2)=N1 | NC(=O)c1ccc(-c2ccccc2)[nH]1 | -16.6 | -16.8 |
| N=C(O)C1C=CC(c2ccccc2)=N1 | NC(=O)c1ccc(-c2ccccc2)[nH]1 | -30.0 | -30.6 |
| NCC1=NC(=C(N)O)C=C1 | NCc1ccc(C(N)=O)[nH]1 | -20.5 | -20.6 |
| N=C(O)C1C=CC(CN)=N1 | NCc1ccc(C(N)=O)[nH]1 | -30.3 | -30.6 |
| NCC1=NC(C(N)=O)C=C1 | NCc1ccc(C(N)=O)[nH]1 | -16.5 | -16.4 |
| N=C(O)c1ccc(CN)[nH]1 | NCc1ccc(C(N)=O)[nH]1 | -12.6 | -13.1 |
| NC1=NC(Cl)=CC1 | Nc1ccc(Cl)[nH]1 | -2.3 | -3.1 |
| N=C1CCC(Cl)=N1 | Nc1ccc(Cl)[nH]1 | -0.9 | -1.4 |
| N=C1CC=C(Cl)N1 | Nc1ccc(Cl)[nH]1 | -6.0 | -6.7 |
| NC1=CCC(Cl)=N1 | Nc1ccc(Cl)[nH]1 | -5.4 | -6.3 |
| N=C1CCC(F)=N1 | Nc1ccc(F)[nH]1 | 5.1 | 4.7 |
| NC1=NC(F)=CC1 | Nc1ccc(F)[nH]1 | 1.6 | 0.9 |
| NC1=CCC(F)=N1 | Nc1ccc(F)[nH]1 | -0.6 | -1.4 |
| N=C1CC=C(F)N1 | Nc1ccc(F)[nH]1 | -3.7 | -4.4 |
| O=C(O)C1=NC(=C(O)O)C=C1 | O=C(O)c1ccc(C(=O)O)[nH]1 | -27.6 | -27.4 |
| O=C(O)C1=NC(C(=O)O)C=C1 | O=C(O)c1ccc(C(=O)O)[nH]1 | -26.5 | -25.8 |